Enthalpies of homolysis (calculated, isolated molecules, 298.15 K, some bonds left out, ±0.5 kcal/mol)

**N#Cc1ccc(CC(O)(C#N)c2cccs2)cc1**

| bond | radicals formed | enthalpy of homolysis (kcal/mol) |
| --- | --- | --- |
| C-C | [C]#N + N#CC(O)(Cc1cc[c]cc1)c1cccs1 | 133.9 |
| C-H | N#Cc1ccc(CC(O)(C#N)c2cc[c]s2)cc1 + [H] | 117.8 |
| C-H | N#Cc1ccc(CC(O)(C#N)c2[c]ccs2)cc1 + [H] | 116.8 |
| C-H | N#Cc1ccc(CC(O)(C#N)c2c[c]cs2)cc1 + [H] | 116.1 |
| C-H | N#Cc1[c]cc(CC(O)(C#N)c2cccs2)cc1 + [H] | 114.7 |
| C-H | N#Cc1c[c]c(CC(O)(C#N)c2cccs2)cc1 + [H] | 113.9 |
| O-H | N#Cc1ccc(CC([O])(C#N)c2cccs2)cc1 + [H] | 109.1 |
| C-C | N#Cc1cc[c]cc1 + [CH2]C(O)(C#N)c1cccs1 | 107.4 |
| C-C | N#Cc1ccc(C[C](O)c2cccs2)cc1 + [C]#N | 99.5 |
| C-C | N#C[C](O)Cc1ccc(C#N)cc1 + [c]1cccs1 | 96.0 |
| C-H | N#Cc1ccc([CH]C(O)(C#N)c2cccs2)cc1 + [H] | 91.9 |
| C-O | N#C[C](Cc1ccc(C#N)cc1)c1cccs1 + [OH] | 74.0 |
| C-C | [CH2]c1ccc(C#N)cc1 + N#C[C](O)c1cccs1 | 58.7 |

**C#CCC(C)(N)O**

| bond | radicals formed | enthalpy of homolysis (kcal/mol) |
| --- | --- | --- |
| C-H | [C]#CCC(C)(N)O + [H] | 133.1 |
| C-C | [C]#C + [CH2]C(C)(N)O | 128.0 |
| O-H | C#CCC(C)(N)[O] + [H] | 107.0 |
| C-H | C#CCC([CH2])(N)O + [H] | 103.9 |
| N-H | C#CCC(C)([NH])O + [H] | 103.0 |
| C-O | C#CC[C](C)N + [OH] | 96.2 |
| C-H | C#C[CH]C(C)(N)O + [H] | 92.1 |
| C-N | C#CC[C](C)O + [NH2] | 89.4 |
| C-C | C#CC[C](N)O + [CH3] | 87.8 |
| C-C | C#C[CH2] + C[C](N)O | 77.0 |

**C#CCC(N)(O)CC**

| bond | radicals formed | enthalpy of homolysis (kcal/mol) |
| --- | --- | --- |
| C-H | [C]#CCC(N)(O)CC + [H] | 133.5 |
| C-C | [C]#C + [CH2]C(N)(O)CC | 127.9 |
| O-H | C#CCC(N)([O])CC + [H] | 106.7 |
| N-H | C#CCC([NH])(O)CC + [H] | 103.4 |
| C-H | C#CCC(N)(O)C[CH2] + [H] | 101.3 |
| C-H | C#CCC(N)(O)[CH]C + [H] | 100.4 |
| C-O | C#CC[C](N)CC + [OH] | 96.4 |
| C-C | C#CCC([CH2])(N)O + [CH3] | 91.3 |
| C-H | C#C[CH]C(N)(O)CC + [H] | 91.3 |
| C-N | C#CC[C](O)CC + [NH2] | 89.1 |
| C-C | C#CC[C](N)O + [CH2]C | 86.3 |
| C-C | C#C[CH2] + CC[C](N)O | 76.6 |

**C#CCC(N)(O)CCl**

| bond | radicals formed | enthalpy of homolysis (kcal/mol) |
| --- | --- | --- |
| C-H | [C]#CCC(N)(O)CCl + [H] | 133.4 |
| C-C | [C]#C + [CH2]C(N)(O)CCl | 125.5 |
| O-H | C#CCC(N)([O])CCl + [H] | 107.3 |
| N-H | C#CCC([NH])(O)CCl + [H] | 104.1 |
| C-H | C#CCC(N)(O)[CH]Cl + [H] | 99.7 |
| C-O | C#CC[C](N)CCl + [OH] | 91.9 |
| C-H | C#C[CH]C(N)(O)CCl + [H] | 90.8 |
| C-N | C#CC[C](O)CCl + [NH2] | 87.5 |
| C-Cl | C#CCC([CH2])(N)O + [Cl] | 85.5 |
| C-C | C#CC[C](N)O + [CH2]Cl | 84.9 |

**C#CCC(N)(O)CS(C)(=O)=O**

| bond | radicals formed | enthalpy of homolysis (kcal/mol) |
| --- | --- | --- |
| C-H | [C]#CCC(N)(O)CS(C)(=O)=O + [H] | 133.5 |
| C-C | [C]#C + [CH2]C(N)(O)CS(C)(=O)=O | 127.3 |
| O-H | C#CCC(N)([O])CS(C)(=O)=O + [H] | 109.0 |
| C-H | C#CCC(N)(O)CS([CH2])(=O)=O + [H] | 104.7 |
| N-H | C#CCC([NH])(O)CS(C)(=O)=O + [H] | 104.4 |
| C-H | C#CCC(N)(O)[CH]S(C)(=O)=O + [H] | 101.8 |
| C-O | C#CC[C](N)CS(C)(=O)=O + [OH] | 96.0 |
| C-H | C#C[CH]C(N)(O)CS(C)(=O)=O + [H] | 91.4 |
| C-C | C#CC[C](N)O + [CH2]S(C)(=O)=O | 90.9 |
| C-N | C#CC[C](O)CS(C)(=O)=O + [NH2] | 86.4 |
| C-S | C#CCC([CH2])(N)O + C[S](=O)=O | 74.7 |
| C-C | C#C[CH2] + CS(=O)(=O)C[C](N)O | 73.4 |
| C-S | C#CCC(N)(O)C[S](=O)=O + [CH3] | 72.4 |

**C#CCC(N)(O)S(C)=O**

| bond | radicals formed | enthalpy of homolysis (kcal/mol) |
| --- | --- | --- |
| C-H | [C]#CCC(N)(O)S(C)=O + [H] | 133.4 |
| C-C | [C]#C + [CH2]C(N)(O)S(C)=O | 123.5 |
| C-H | C#CCC(N)(O)S([CH2])=O + [H] | 101.2 |
| C-O | C#CC[C](N)S(C)=O + [OH] | 94.1 |
| C-H | C#C[CH]C(N)(O)S(C)=O + [H] | 90.4 |
| C-N | C#CC[C](O)S(C)=O + [NH2] | 87.0 |
| C-C | C#C[CH2] + CS(=O)[C](N)O | 73.9 |
| C-S | C#CCC(N)(O)[S]=O + [CH3] | 56.6 |
| C-S | C#CC[C](N)O + C[S]=O | 52.0 |

**C#CCCC(N)(O)c1ccc([N+](=O)[O-])cc1**

| bond | radicals formed | enthalpy of homolysis (kcal/mol) |
| --- | --- | --- |
| C-H | [C]#CCCC(N)(O)c1ccc([N+](=O)[O-])cc1 + [H] | 133.6 |
| C-C | [C]#C + [CH2]CC(N)(O)c1ccc([N+](=O)[O-])cc1 | 125.5 |
| C-H | C#CCCC(N)(O)c1c[c]c([N+](=O)[O-])cc1 + [H] | 115.3 |
| C-H | C#CCCC(N)(O)c1[c]cc([N+](=O)[O-])cc1 + [H] | 113.7 |
| O-H | C#CCCC(N)([O])c1ccc([N+](=O)[O-])cc1 + [H] | 106.5 |
| N-H | C#CCCC([NH])(O)c1ccc([N+](=O)[O-])cc1 + [H] | 103.2 |
| C-H | C#CC[CH]C(N)(O)c1ccc([N+](=O)[O-])cc1 + [H] | 101.4 |
| C-C | C#CCC[C](N)O + O=[N+]([O-])c1cc[c]cc1 | 99.5 |
| C-H | C#C[CH]CC(N)(O)c1ccc([N+](=O)[O-])cc1 + [H] | 89.2 |
| C-O | C#CCC[C](N)c1ccc([N+](=O)[O-])cc1 + [OH] | 81.7 |
| C-C | C#C[CH2] + [CH2]C(N)(O)c1ccc([N+](=O)[O-])cc1 | 80.5 |
| C-N | C#CCC[C](O)c1ccc([N+](=O)[O-])cc1 + [NH2] | 74.8 |
| C-C | C#CC[CH2] + N[C](O)c1ccc([N+](=O)[O-])cc1 | 72.4 |

**C=C(C)C(N)(O)CC#N**

| bond | radicals formed | enthalpy of homolysis (kcal/mol) |
| --- | --- | --- |
| C-C | [CH2]C(N)(O)C(=C)C + [C]#N | 122.4 |
| C-H | [CH]=C(C)C(N)(O)CC#N + [H] | 112.0 |
| O-H | C=C(C)C(N)([O])CC#N + [H] | 106.1 |
| N-H | C=C(C)C([NH])(O)CC#N + [H] | 104.0 |
| C-C | C=[C]C(N)(O)CC#N + [CH3] | 101.4 |
| C-H | C=C(C)C(N)(O)[CH]C#N + [H] | 95.3 |
| C-C | C=[C]C + N#CC[C](N)O | 93.9 |
| C-H | [CH2]C(=C)C(N)(O)CC#N + [H] | 89.3 |
| C-O | C=C(C)[C](N)CC#N + [OH] | 82.0 |
| C-N | C=C(C)[C](O)CC#N + [NH2] | 76.9 |
| C-C | C=C(C)[C](N)O + [CH2]C#N | 65.9 |